# Conformers (computed, isolated molecules, atoms numbered as in the SMILES, hydrogens last, machine-learned potential, ±0.4 kJ/mol)

## N#CCC(=O)[C@H](Nc1nccc2ccccc12)C(=O)O

conformer,shape,ΔE (kJ/mol)
1,C2-C3-C4-O5 -23°; C3-C4-C6-N7 -180°; C4-C6-N7-C8 149°; C6-N7-C8-N9 23°; C4-C6-C18-O19 3°; hydrogen bond N7-H···O5 2.07 Å; hydrogen bond O20-H···N9 1.71 Å,0.0
2,C2-C3-C4-O5 -47°; C3-C4-C6-N7 -34°; C4-C6-N7-C8 -60°; C6-N7-C8-N9 21°; C4-C6-C18-O19 156°; hydrogen bond O20-H···O5 1.71 Å,10.5
3,C2-C3-C4-O5 0°; C3-C4-C6-N7 -176°; C4-C6-N7-C8 141°; C6-N7-C8-N9 19°; C4-C6-C18-O19 -65°; hydrogen bond N7-H···O5 2.07 Å,12.2
4,C2-C3-C4-O5 -123°; C3-C4-C6-N7 -174°; C4-C6-N7-C8 138°; C6-N7-C8-N9 18°; C4-C6-C18-O19 -61°; hydrogen bond N7-H···O5 2.10 Å,12.3

## CN[C@](N)(OC(C)C)c1nncc(S(N)(=O)=O)n1

conformer,shape,ΔE (kJ/mol)
1,C1-N2-C3-N4 -70°; N2-C3-N4-H23 128°; N2-C3-O5-C6 72°; C3-O5-C6-C7 -129°; N2-C3-C9-N10 -134°; hydrogen bond N4-H···N10 2.17 Å,0.0
2,C1-N2-C3-N4 65°; N2-C3-N4-H23 37°; N2-C3-O5-C6 147°; C3-O5-C6-C7 78°; N2-C3-C9-N10 -136°,1.8
3,C1-N2-C3-N4 -180°; N2-C3-N4-H23 -177°; N2-C3-O5-C6 67°; C3-O5-C6-C7 -140°; N2-C3-C9-N10 179°,3.6
4,C1-N2-C3-N4 174°; N2-C3-N4-H23 -35°; N2-C3-O5-C6 158°; C3-O5-C6-C7 -174°; N2-C3-C9-N10 -91°,5.0
5,C1-N2-C3-N4 -52°; N2-C3-N4-H23 -67°; N2-C3-O5-C6 -30°; C3-O5-C6-C7 -76°; N2-C3-C9-N10 -163°,6.6

## OCCCOCO

conformer,shape,ΔE (kJ/mol)
1,H8-O1-C2-C3 -77°; O1-C2-C3-C4 57°; C2-C3-C4-O5 61°; C3-C4-O5-C6 -129°; C4-O5-C6-O7 72°; hydrogen bond O1-H···O7 2.06 Å,0.0
2,H8-O1-C2-C3 44°; O1-C2-C3-C4 -73°; C2-C3-C4-O5 61°; C3-C4-O5-C6 -179°; C4-O5-C6-O7 68°; hydrogen bond O1-H···O5 2.00 Å,0.4
3,H8-O1-C2-C3 -67°; O1-C2-C3-C4 -175°; C2-C3-C4-O5 -62°; C3-C4-O5-C6 -179°; C4-O5-C6-O7 69°,9.4
4,H8-O1-C2-C3 -179°; O1-C2-C3-C4 -62°; C2-C3-C4-O5 -175°; C3-C4-O5-C6 -179°; C4-O5-C6-O7 70°,9.7

## N#Cc1cnc(OC(=O)N2CCCOC2)[nH]1

conformer,shape,ΔE (kJ/mol)
1,N5-C6-O7-C8 -178°; C6-O7-C8-O9 1°; O7-C8-N10-C11 -11°; hydrogen bond N16-H···O9 1.99 Å,0.0
2,N5-C6-O7-C8 175°; C6-O7-C8-O9 3°; O7-C8-N10-C11 -10°; hydrogen bond N16-H···O9 1.99 Å,0.1
3,N5-C6-O7-C8 -178°; C6-O7-C8-O9 -3°; O7-C8-N10-C11 7°; hydrogen bond N16-H···O9 1.98 Å,16.4
4,N5-C6-O7-C8 179°; C6-O7-C8-O9 0°; O7-C8-N10-C11 -179°; hydrogen bond N16-H···O9 1.98 Å,18.5

## C[C@H](NC(=O)[C@H]1CC[C@H]2C[C@@H]3CCC[C@@H]3[C@H]2C1)OC1CCCC1

conformer,shape,ΔE (kJ/mol)
1,C1-C2-N3-C4 142°; C2-N3-C4-O5 -7°; N3-C4-C6-C7 142°; C1-C2-O18-C19 -170°; C2-O18-C19-C20 72°,0.0
2,C1-C2-N3-C4 140°; C2-N3-C4-O5 -2°; N3-C4-C6-C7 105°; C1-C2-O18-C19 -166°; C2-O18-C19-C20 -90°,2.6
3,C1-C2-N3-C4 137°; C2-N3-C4-O5 -1°; N3-C4-C6-C7 99°; C1-C2-O18-C19 -172°; C2-O18-C19-C20 73°,5.4
4,C1-C2-N3-C4 145°; C2-N3-C4-O5 -5°; N3-C4-C6-C7 38°; C1-C2-O18-C19 -170°; C2-O18-C19-C20 -92°,10.0
5,C1-C2-N3-C4 144°; C2-N3-C4-O5 -5°; N3-C4-C6-C7 59°; C1-C2-O18-C19 -171°; C2-O18-C19-C20 -92°,10.2

## C[C@H](NC(=O)[C@@H]1CC[C@H]2C[C@H]3CCC[C@@H]3[C@H]2C1)OC1CCCC1

conformer,shape,ΔE (kJ/mol)
1,C1-C2-N3-C4 143°; C2-N3-C4-O5 -5°; N3-C4-C6-C7 35°; C1-C2-O18-C19 -173°; C2-O18-C19-C20 72°; C4 on C6 equatorial; C10 on C9 equatorial; C15 on C16 axial,0.0
2,C1-C2-N3-C4 159°; C2-N3-C4-O5 -17°; N3-C4-C6-C7 -100°; C1-C2-O18-C19 -94°; C2-O18-C19-C20 168°; C4 on C6 equatorial; C10 on C9 equatorial; C15 on C16 axial,2.8
3,C1-C2-N3-C4 145°; C2-N3-C4-O5 -7°; N3-C4-C6-C7 -163°; C1-C2-O18-C19 -169°; C2-O18-C19-C20 -100°,4.5
4,C1-C2-N3-C4 144°; C2-N3-C4-O5 -5°; N3-C4-C6-C7 -44°; C1-C2-O18-C19 -169°; C2-O18-C19-C20 -93°,5.5
5,C1-C2-N3-C4 140°; C2-N3-C4-O5 177°; N3-C4-C6-C7 -86°; C1-C2-O18-C19 -164°; C2-O18-C19-C20 158°; C4 on C6 equatorial; C10 on C9 equatorial; C15 on C16 axial,9.8